# Calculated reaction enthalpies from bond strengths (gas phase, 298.15 K, bond dissociation enthalpies in kcal/mol, ±0.5 kcal/mol)

CN1CCC(CO)CC1=O + water, O → OCO + CN1CCCCC1=O
Broken: C-C in CN1CCC(CO)CC1=O 86.3, O-H in water, O 118.6
Formed: C-O in OCO 98.7, C-H in CN1CCCCC1=O 99.0
ΔH = 204.9 - 197.7 = 7.2 kcal/mol